Relaxed molecules, computed positions (Å). Atoms in no particular order

Positions:
H1 -2.490 3.122 2.142
O2 -1.799 2.465 2.063
H3 -0.997 -2.235 -0.037
H4 -0.694 -3.437 1.336
H5 1.486 -2.490 1.786
H6 -2.954 3.056 -0.148
C7 2.031 -0.037 -1.665
B8 -1.585 1.988 0.801
F9 2.935 -0.971 -1.962
O10 -2.285 2.389 -0.303
F11 1.545 0.435 -2.820
C12 0.895 -0.613 -0.828
C13 -0.344 -2.618 0.730
H14 -0.691 0.765 -1.469
O15 1.502 -1.106 0.339
C16 -0.474 0.915 0.617
F17 2.660 0.957 -1.048
C18 0.863 -2.118 0.988
H19 0.072 0.552 1.480
H20 0.488 -1.440 -1.420
C21 -0.166 0.421 -0.585

Bonds of each atom but hydrogen, with their lengths:
O2: H1 0.957, B8 1.366
C7: F9 1.333, F11 1.339, C12 1.524, F17 1.328
B8: O2 1.366, O10 1.367, C16 1.555
F9: C7 1.333
O10: H6 0.957, B8 1.367
F11: C7 1.339
C12: C7 1.524, O15 1.405, H20 1.095, C21 1.501
C13: H3 1.078, H4 1.077, C18 1.332
O15: C12 1.405, C18 1.361
C16: B8 1.555, H19 1.084, C21 1.336
F17: C7 1.328
C18: H5 1.079, C13 1.332, O15 1.361
C21: C12 1.501, H14 1.084, C16 1.336

Double bonds: C13=C18, C16=C21

SMILES: C=CO[C@@H](/C=C/B(O)O)C(F)(F)F

Atoms in the order of the SMILES: C13, C18, O15, C12, C21, C16, B8, O10, O2, C7, F11, F9, F17


Positions:
C1 -1.195 0.629 -0.306
N2 -1.043 -3.551 -0.315
C3 1.126 0.473 0.261
H4 -0.687 4.511 0.224
C5 0.258 -3.768 -0.068
N6 -1.327 -2.229 -0.338
H7 2.156 2.330 0.551
C8 0.887 -2.567 0.082
C9 -0.075 -0.164 -0.048
F10 0.720 -5.004 -0.007
H11 0.923 4.406 0.620
H12 -1.762 -4.232 -0.467
C13 -0.163 -1.626 -0.099
C14 -1.116 2.010 -0.255
H15 -2.133 0.149 -0.544
C16 0.090 2.645 0.056
N17 0.183 4.038 0.047
C18 1.212 1.857 0.313
H19 2.011 -0.112 0.470
H20 1.929 -2.404 0.284
H21 -1.994 2.609 -0.461

Bonds of each atom but hydrogen, with their lengths:
C1: C9 1.396, C14 1.384, H15 1.080
N2: C5 1.342, N6 1.352, H12 1.002
C3: C9 1.394, C18 1.388, H19 1.081
C5: N2 1.342, C8 1.364, F10 1.321
N6: N2 1.352, C13 1.333
C8: C5 1.364, C13 1.422, H20 1.074
C9: C1 1.396, C3 1.394, C13 1.466
F10: C5 1.321
C13: N6 1.333, C8 1.422, C9 1.466
C14: C1 1.384, C16 1.398, H21 1.083
C16: C14 1.398, N17 1.396, C18 1.395
N17: H4 1.006, H11 1.006, C16 1.396
C18: C3 1.388, H7 1.082, C16 1.395

Aromatic bonds: C1:C9, C1:C14, N2:C5, N2:N6, C3:C9, C3:C18, C5:C8, N6:C13, C8:C13, C14:C16, C16:C18

SMILES: Nc1ccc(-c2cc(F)[nH]n2)cc1

Atoms in the order of the SMILES: N17, C16, C14, C1, C9, C13, C8, C5, F10, N2, N6, C3, C18